Bonds broken and formed (calculated, gas phase, 298.15 K, bond dissociation enthalpies in kJ/mol, from a machine-learned potential, ±2 kJ/mol)

N#CCCC1CO1 + chlorine (ClCl) → N#CC(Cl)CC1CO1 + hydrogen chloride (Cl)
Broken: C-H in N#CCCC1CO1 391.4, Cl-Cl in chlorine (ClCl) 242.0
Formed: C-Cl in N#CC(Cl)CC1CO1 301.7, H-Cl in hydrogen chloride (Cl) 431.1
ΔH = 633.4 - 732.8 = -99.4 kJ/mol